Calculated bond dissociation enthalpy by substituent (isolated molecules, 298.15 K, machine-learned potential, ±0.02 eV):

substituent	molecule	product	bond dissociation enthalpy (eV)
trimethylsilyl	C=C(C)C(CO)C[Si](C)(C)C	C=C(C)[CH]CO + [CH2][Si](C)(C)C	3.292
ethyl	C=C(C)C(CO)CCC	C=C(C)[CH]CO + [CH2]CC	3.370
hydroxymethyl	C=C(C)C(CO)CCO	C=C(C)[CH]CO + [CH2]CO	3.385
H	C=C(C)C(C)CO	C=C(C)[CH]CO + [CH3]	3.398
methoxymethyl	C=C(C)C(CO)CCOC	C=C(C)[CH]CO + [CH2]COC	3.400
cyanomethyl	C=C(C)C(CO)CCC#N	C=C(C)[CH]CO + [CH2]CC#N	3.438

substituent	molecule	product	bond dissociation enthalpy (eV)
methoxy	COCOC(=S)CNC(C)=O	COCO[C]=S + [CH2]NC(C)=O	3.586
4-methylphenyl	CC(=O)NCC(=S)OCc1ccc(C)cc1	[CH2]NC(C)=O + Cc1ccc(CO[C]=S)cc1	3.614
propargyl	C#CCCOC(=S)CNC(C)=O	C#CCCO[C]=S + [CH2]NC(C)=O	3.618
allyl	C=CCCOC(=S)CNC(C)=O	C=CCCO[C]=S + [CH2]NC(C)=O	3.618
ethyl	CCCOC(=S)CNC(C)=O	CCCO[C]=S + [CH2]NC(C)=O	3.619
isopropenyl	C=C(C)COC(=S)CNC(C)=O	C=C(C)CO[C]=S + [CH2]NC(C)=O	3.622
H	COC(=S)CNC(C)=O	CO[C]=S + [CH2]NC(C)=O	3.642
cyanomethyl	CC(=O)NCC(=S)OCCC#N	[CH2]NC(C)=O + N#CCCO[C]=S	3.656
difluoromethyl	CC(=O)NCC(=S)OCC(F)F	[CH2]NC(C)=O + FC(F)CO[C]=S	3.663

substituent	molecule	product	bond dissociation enthalpy (eV)
isopropyl	CC(=O)OCC(=O)c1cccc(C(C)C)c1	CC(=O)OCC(=O)c1c[c]cc(C(C)C)c1 + [H]	4.889
methyl	CC(=O)OCC(=O)c1cccc(C)c1	CC(=O)OCC(=O)c1c[c]cc(C)c1 + [H]	4.893
ethyl	CCc1cccc(C(=O)COC(C)=O)c1	CCc1c[c]cc(C(=O)COC(C)=O)c1 + [H]	4.894
bromo	CC(=O)OCC(=O)c1cccc(Br)c1	CC(=O)OCC(=O)c1c[c]cc(Br)c1 + [H]	4.898
methylthio	CSc1cccc(C(=O)COC(C)=O)c1	CSc1c[c]cc(C(=O)COC(C)=O)c1 + [H]	4.900
acetyl	CC(=O)OCC(=O)c1cccc(C(C)=O)c1	CC(=O)OCC(=O)c1c[c]cc(C(C)=O)c1 + [H]	4.903
mercapto	CC(=O)OCC(=O)c1cccc(S)c1	CC(=O)OCC(=O)c1c[c]cc(S)c1 + [H]	4.905
methoxycarbonyl	COC(=O)c1cccc(C(=O)COC(C)=O)c1	COC(=O)c1c[c]cc(C(=O)COC(C)=O)c1 + [H]	4.906
formyl	CC(=O)OCC(=O)c1cccc(C=O)c1	CC(=O)OCC(=O)c1c[c]cc(C=O)c1 + [H]	4.911
fluoro	CC(=O)OCC(=O)c1cccc(F)c1	CC(=O)OCC(=O)c1c[c]cc(F)c1 + [H]	4.915
trifluoromethyl	CC(=O)OCC(=O)c1cccc(C(F)(F)F)c1	CC(=O)OCC(=O)c1c[c]cc(C(F)(F)F)c1 + [H]	4.923
nitro	CC(=O)OCC(=O)c1cccc([N+](=O)[O-])c1	CC(=O)OCC(=O)c1c[c]cc([N+](=O)[O-])c1 + [H]	4.930